**Calculated bonds broken and formed (gas phase, 298.15 K, bond dissociation enthalpies in kJ/mol, ±2 kJ/mol)**

NCN1CCC(C(F)(F)F)CC1=O + ClCl → O=C1CC(C(F)(F)F)CCN1Cl + NCCl; broken N-C in NCN1CCC(C(F)(F)F)CC1=O 376.9, Cl-Cl in ClCl 242.0; formed N-Cl in O=C1CC(C(F)(F)F)CCN1Cl 264.8, C-Cl in NCCl 342.8; ΔH 618.9 - 607.6 = 11.3 kJ/mol

NC(=O)c1cnns1 + CCl → Cc1cnns1 + NC(=O)Cl; broken C-C in NC(=O)c1cnns1 434.2, C-Cl in CCl 349.7; formed C-C in Cc1cnns1 459.7, C-Cl in NC(=O)Cl 353.2; ΔH 783.9 - 812.9 = -29.0 kJ/mol

CC(C)C1CCCC(CN)C1 + [H][H] → CCC + NCC1CCCCC1; broken C-C in CC(C)C1CCCC(CN)C1 357.5, H-H in [H][H] 435.4; formed C-H in CCC 411.8, C-H in NCC1CCCCC1 414.0; ΔH 792.9 - 825.8 = -32.9 kJ/mol

N#CC(O)(C[SiH3])Cc1ccccc1 + F → N#CC(O)(C[SiH3])Cc1ccc(F)cc1 + [H][H]; broken C-H in N#CC(O)(C[SiH3])Cc1ccccc1 472.8, F-H in F 570.3; formed C-F in N#CC(O)(C[SiH3])Cc1ccc(F)cc1 529.3, H-H in [H][H] 435.4; ΔH 1043.1 - 964.7 = 78.4 kJ/mol

CC(=O)Nc1cc(C(F)(F)F)on1 + S → CC(=O)S + Nc1cc(C(F)(F)F)on1; broken C-N in CC(=O)Nc1cc(C(F)(F)F)on1 367.4, S-H in S 380.5; formed C-S in CC(=O)S 310.1, N-H in Nc1cc(C(F)(F)F)on1 401.0; ΔH 747.9 - 711.1 = 36.8 kJ/mol

CC=CO + O → CC(O)=CO + [H][H]; broken C-H in CC=CO 459.5, O-H in O 496.4; formed C-O in CC(O)=CO 458.6, H-H in [H][H] 435.4; ΔH 955.9 - 894.0 = 61.9 kJ/mol